**Acidities, computed (gas phase, 298.15 K, from a machine-learned potential, ±0.5 kcal/mol)**

O=P(O)(O)OCC(F)(F)F:

{"ion_formed": "O=P([O-])(O)OCC(F)(F)F", "atom": "O", "deprotonation_enthalpy_kcal_per_mol": 320.3}

C#CCN(C=O)CO:

{"ion_formed": "C#CCN(C=O)C[O-]", "atom": "O", "deprotonation_enthalpy_kcal_per_mol": 354.8}
{"ion_formed": "[C-]#CCN(C=O)CO", "atom": "C", "deprotonation_enthalpy_kcal_per_mol": 359.7}